Calculated enthalpies of isomers of C15H21N3O2S2 (gas phase, 298.15 K, ±1.3 kJ/mol)

isomer	relative enthalpy (kJ/mol)
O=S(=O)(C1CC1)[C@H]1C[C@@H]2CSc3nnccc3C[C@@H]2CCN1	0
O=S(=O)(C1CC1)[C@H]1C[C@H]2CSc3nnccc3C[C@@H]2CCN1	3
O=S(=O)(C1CC1)[C@H]1C[C@@H]2CSc3nnccc3C[C@H]2CCN1	8
O=S(=O)(C1CC1)[C@H]1C[C@H]2CSc3nnccc3C[C@H]2CCN1	9